Calculated positions (Å), a relaxed molecule. Atoms in the order of the SMILES, hydrogens last

26
C14H11Cl
C -1.889 4.973 -4.059
C -2.087 4.046 -3.309
C -2.352 2.964 -2.427
C -1.387 2.302 -1.757
C -1.681 1.209 -0.861
C -0.778 0.509 -0.136
C 0.644 0.780 -0.089
C 1.580 0.023 0.520
C 1.395 -1.282 1.167
C 2.129 -1.577 2.321
C 1.997 -2.796 2.970
C 1.131 -3.748 2.447
Cl 0.964 -5.276 3.242
C 0.410 -3.497 1.288
C 0.545 -2.268 0.655
H -1.710 5.787 -4.715
H -3.388 2.676 -2.301
H -0.358 2.602 -1.905
H -2.727 0.936 -0.771
H -1.147 -0.294 0.486
H 0.986 1.706 -0.533
H 2.588 0.418 0.562
H 2.808 -0.835 2.721
H 2.559 -3.012 3.866
H -0.240 -4.259 0.883
H 0.010 -2.087 -0.266

Bonds of each atom but hydrogen, with their lengths:
C1: C2 1.209, H16 1.061
C2: C1 1.209, C3 1.421
C3: C2 1.421, C4 1.348, H17 1.083
C4: C3 1.348, C5 1.444, H18 1.082
C5: C4 1.444, C6 1.353, H19 1.085
C6: C5 1.353, C7 1.448, H20 1.081
C7: C6 1.448, C8 1.349, H21 1.082
C8: C7 1.349, C9 1.468, H22 1.083
C9: C8 1.468, C10 1.399, C15 1.399
C10: C9 1.399, C11 1.387, H23 1.082
C11: C10 1.387, C12 1.389, H24 1.079
C12: C11 1.389, Cl13 1.731, C14 1.388
Cl13: C12 1.731
C14: C12 1.388, C15 1.389, H25 1.080
C15: C9 1.399, C14 1.389, H26 1.080

Double bonds: C3=C4, C5=C6, C7=C8
Triple bond: C1#C2
Aromatic bonds: C9:C10, C9:C15, C10:C11, C11:C12, C12:C14, C14:C15

SMILES: C#C/C=C/C=C\C=C/c1ccc(Cl)cc1